**Calculated heats of reaction (gas phase, 298.15 K, ±0.9 kcal/mol)**

| reaction | type | ΔH (kcal/mol) |
| --- | --- | --- |
| CC(=O)c1ccc2cccc(C)c2c1 + ClCl → Cc1cccc2ccc(C(=O)CCl)cc12 + Cl | chlorination of a saturated carbon | -24.3 |
| CC(=O)c1ccc2cccc(C)c2c1 + CN → CN=C(C)c1ccc2cccc(C)c2c1 + O | imine formation with methylamine | 0.2 |
| CC(=O)c1ccc2cccc(C)c2c1 + NO → CC(=NO)c1ccc2cccc(C)c2c1 + O | oxime formation | -10.1 |
| CC(=O)c1ccc2cccc(C)c2c1 + CO → COC(C)(O)c1ccc2cccc(C)c2c1 | addition of methanol to the carbonyl group | -7.1 |
| CC(=O)c1ccc2cccc(C)c2c1 + C → CC + Cc1cccc2ccc(C=O)cc12 | exchange of groups with methane | 8.5 |
| CC(=O)c1ccc2cccc(C)c2c1 + O → Cc1cccc2ccc(C(C)(O)O)cc12 | hydration of the carbonyl group | -2.8 |
| CC(=O)c1ccc2cccc(C)c2c1 + O[N+](=O)[O-] → CC(=O)c1ccc2cccc(C)c2c1[N+](=O)[O-] + O | nitration of the aromatic ring with nitric acid | -18.4 |
| CC(=O)c1ccc2cccc(C)c2c1 + C#N → Cc1cccc2ccc(C(C)(O)C#N)cc12 | addition of hydrogen cyanide to the carbonyl group | -8.1 |
| CC(=O)c1ccc2cccc(C3CC3)c2c1 + CN → CN=C(C)c1ccc2cccc(C3CC3)c2c1 + O | imine formation with methylamine | 0.2 |
| CC(=O)c1ccc2cccc(C3CC3)c2c1 + ClCl → CC(=O)c1ccc2c(Cl)ccc(C3CC3)c2c1 + Cl | chlorination of the aromatic ring | -28.9 |
| CC(=O)c1ccc2cccc(C3CC3)c2c1 + ClCl → O=C(CCl)c1ccc2cccc(C3CC3)c2c1 + Cl | chlorination of a saturated carbon | -24.5 |
| CC(=O)c1ccc2cccc(C3CC3)c2c1 + O[N+](=O)[O-] → CC(=O)c1ccc2cccc(C3CC3)c2c1[N+](=O)[O-] + O | nitration of the aromatic ring with nitric acid | -18.8 |
| CC(=O)c1ccc2cccc(C3CC3)c2c1 + [H][H] → CCCc1cccc2ccc(C(C)=O)cc12 | opening of the three-membered ring with hydrogen | -35.8 |
| CC(=O)c1ccc2cccc(C3CC3)c2c1 + C → CC=O + Cc1ccc2cccc(C3CC3)c2c1 | exchange of groups with methane | 10.7 |
| CC(=O)c1ccc2cccc(C3CC3)c2c1 + C#N → CC(O)(C#N)c1ccc2cccc(C3CC3)c2c1 | addition of hydrogen cyanide to the carbonyl group | -7.5 |
| CC(=O)c1ccc2cccc(C3CC3)c2c1 + O → CC(O)(O)c1ccc2cccc(C3CC3)c2c1 | hydration of the carbonyl group | -2.6 |
| CC(=O)c1ccc2cccc(CN)c2c1 + O → CC(O)(O)c1ccc2cccc(CN)c2c1 | hydration of the carbonyl group | -2.5 |
| CC(=O)c1ccc2cccc(CN)c2c1 + C → CC=O + Cc1ccc2cccc(CN)c2c1 | exchange of groups with methane | 10.9 |
| CC(=O)c1ccc2cccc(CN)c2c1 + CN → CN=C(C)c1ccc2cccc(CN)c2c1 + O | imine formation with methylamine | 0.3 |
| CC(=O)c1ccc2cccc(CN)c2c1 + ClCl → CC(=O)c1cc2c(CN)cccc2cc1Cl + Cl | chlorination of the aromatic ring | -24.3 |
| CC(=O)c1ccc2cccc(CN)c2c1 + NO → CC(=NO)c1ccc2cccc(CN)c2c1 + O | oxime formation | -10.0 |
| CC(=O)c1ccc2cccc(CN)c2c1 + C#N → CC(O)(C#N)c1ccc2cccc(CN)c2c1 | addition of hydrogen cyanide to the carbonyl group | -7.6 |
| CC(=O)c1ccc2cccc(CN)c2c1 + ClCl → CC(=O)c1ccc2cccc(C(N)Cl)c2c1 + Cl | chlorination of a saturated carbon | -32.8 |
| CC(=O)c1ccc2cccc(CN)c2c1 + O[N+](=O)[O-] → CC(=O)c1cc([N+](=O)[O-])c2cccc(CN)c2c1 + O | nitration of the aromatic ring with nitric acid | -26.1 |
| CC(=O)c1ccc2cccc(N(C)C)c2c1 + NO → CC(=NO)c1ccc2cccc(N(C)C)c2c1 + O | oxime formation | -10.0 |
| CC(=O)c1ccc2cccc(N(C)C)c2c1 + ClCl → CN(C)c1cccc2ccc(C(=O)CCl)cc12 + Cl | chlorination of a saturated carbon | -24.8 |
| CC(=O)c1ccc2cccc(N(C)C)c2c1 + ClCl → CC(=O)c1ccc2cccc(N(C)CCl)c2c1 + Cl | chlorination of a saturated carbon | -33.1 |
| CC(=O)c1ccc2cccc(N(C)C)c2c1 + O[N+](=O)[O-] → CC(=O)c1ccc2cc([N+](=O)[O-])cc(N(C)C)c2c1 + O | nitration of the aromatic ring with nitric acid | -30.7 |
| CC(=O)c1ccc2cccc(N(C)C)c2c1 + CO → COC(C)(O)c1ccc2cccc(N(C)C)c2c1 | addition of methanol to the carbonyl group | -6.5 |
| CC(=O)c1ccc2cccc(N(C)C)c2c1 + C#N → CN(C)c1cccc2ccc(C(C)(O)C#N)cc12 | addition of hydrogen cyanide to the carbonyl group | -8.0 |
| CC(=O)c1ccc2cccc(N(C)C)c2c1 + [H][H] → CC(O)c1ccc2cccc(N(C)C)c2c1 | hydrogenation of the C=O bond | -11.7 |
| CC(=O)c1ccc2cccc(N(C)C)c2c1 + O[N+](=O)[O-] → CC(=O)c1ccc2c([N+](=O)[O-])ccc(N(C)C)c2c1 + O | nitration of the aromatic ring with nitric acid | -27.0 |